Conformers (computed, gas phase, atoms numbered as in the SMILES, hydrogens last, ±0.004 eV)

**C=C[C@@H]1C(=O)OC[C@@H]1C(C)(C)C**

conformer: shape | relative energy (eV)
- 1: C1-C2-C3-C4 -117°; C7-C8-C9-C10 65° | 0.000
- 2: C1-C2-C3-C4 8°; C7-C8-C9-C10 -50° | 0.022
- 3: C1-C2-C3-C4 2°; C7-C8-C9-C10 -61° | 0.063

**C=C[C@@H]1C(=O)OC[C@H]1C(C)(C)C**

- 1: C1-C2-C3-C4 -112°; C7-C8-C9-C10 71° | 0.000
- 2: C1-C2-C3-C4 0°; C7-C8-C9-C10 58° | 0.004
- 3: C1-C2-C3-C4 -116°; C7-C8-C9-C10 179° | 0.024
- 4: C1-C2-C3-C4 122°; C7-C8-C9-C10 -174° | 0.039

**C=C[C@@H]1C(=O)OC[C@@H]1C(C)C**

- 1: C1-C2-C3-C4 4°; C7-C8-C9-C10 57° | 0.000
- 2: C1-C2-C3-C4 -131°; C7-C8-C9-C10 73° | 0.031
- 3: C1-C2-C3-C4 -129°; C7-C8-C9-C10 -62° | 0.114
- 4: C1-C2-C3-C4 -124°; C7-C8-C9-C10 41° | 0.119